**Bonds broken and formed (calculated, gas phase, 298.15 K, bond dissociation enthalpies in kJ/mol, machine-learned potential, ±2 kJ/mol)**

OC=CCC(F)(F)F + Cl → OC=CC(Cl)C(F)(F)F + [H][H]; broken C-H in OC=CCC(F)(F)F 361, Cl-H in Cl 431; formed C-Cl in OC=CC(Cl)C(F)(F)F 277, H-H in [H][H] 435; ΔH 792 - 712 = 80 kJ/mol